Calculated tautomers (isolated molecules, 298.15 K, from a machine-learned potential, ±2 kJ/mol):

{"tautomer_a": "COc1cocc1C(C)=O", "tautomer_b": "C=C(O)c1cocc1OC", "delta_h_a_to_b_kj_per_mol": 48, "delta_g_a_to_b_kj_per_mol": 49}
{"tautomer_a": "COC(=O)CC#CCC(C)C", "tautomer_b": "COC(O)=CC#CCC(C)C", "delta_h_a_to_b_kj_per_mol": 76, "delta_g_a_to_b_kj_per_mol": 78}